## Electron affinities of radicals (computed, isolated molecules, 298.15 K, from a machine-learned potential, ±0.5 kcal/mol)

{"radical": "CC(=O)OC=CCO[O]", "anion": "CC(=O)OC=CCO[O-]", "electron_affinity_kcal_per_mol": 36.8}
{"radical": "c1ccc2c(c1)CCOC[N]2", "anion": "c1ccc2c(c1)CCOC[N-]2", "electron_affinity_kcal_per_mol": 41.5}
{"radical": "[CH2]C(=O)Nc1cccc(C=CCN(C)C)c1", "anion": "[CH2-]C(=O)Nc1cccc(C=CCN(C)C)c1", "electron_affinity_kcal_per_mol": 45.4}
{"radical": "[CH2]C(=O)Nc1cccc(C(=O)CS(C)(=O)=O)c1", "anion": "[CH2-]C(=O)Nc1cccc(C(=O)CS(C)(=O)=O)c1", "electron_affinity_kcal_per_mol": 53.3}
{"radical": "[CH2]C(=O)OC=CCOO", "anion": "[CH2-]C(=O)OC=CCOO", "electron_affinity_kcal_per_mol": 57.0}
{"radical": "[CH2]S(=O)(=O)CC(=O)c1cccc(NC(C)=O)c1", "anion": "[CH2-]S(=O)(=O)CC(=O)c1cccc(NC(C)=O)c1", "electron_affinity_kcal_per_mol": 60.3}
{"radical": "CSc1ncc2c(n1)CC2[O]", "anion": "CSc1ncc2c(n1)CC2[O-]", "electron_affinity_kcal_per_mol": 63.0}
{"radical": "CC(=O)[N]c1cccc(C=CCN(C)C)c1", "anion": "CC(=O)[N-]c1cccc(C=CCN(C)C)c1", "electron_affinity_kcal_per_mol": 63.2}
{"radical": "[O]Cc1nc2ccc(Cl)cc2[nH]1", "anion": "[O-]Cc1nc2ccc(Cl)cc2[nH]1", "electron_affinity_kcal_per_mol": 67.7}
{"radical": "CC(=O)[N]c1cccc(C(=O)CS(C)(=O)=O)c1", "anion": "CC(=O)[N-]c1cccc(C(=O)CS(C)(=O)=O)c1", "electron_affinity_kcal_per_mol": 73.8}
{"radical": "[O]c1cc(=O)cco1", "anion": "O=c1ccoc([O-])c1", "electron_affinity_kcal_per_mol": 75.7}
{"radical": "CC(=O)Nc1cccc(C(=O)[CH]S(C)(=O)=O)c1", "anion": "CC(=O)Nc1cccc(C(=O)[CH-]S(C)(=O)=O)c1", "electron_affinity_kcal_per_mol": 79.5}
{"radical": "OCC1=Nc2ccc(Cl)cc2[N]1", "anion": "OCc1nc2ccc(Cl)cc2[n-]1", "electron_affinity_kcal_per_mol": 86.6}